Calculated vibrations (isolated molecules, harmonic)

**C[SiH2][Si](C)(C)C, C4H14Si2**

Harmonic vibrations (cm^-1): 35, 84, 116, 154, 168, 171, 171, 176, 202, 203, 234, 415, 438, 604, 633, 669, 682, 700, 704, 714, 763, 768, 853, 862, 862, 897, 915, 955, 1284, 1285, 1288, 1294, 1458, 1461, 1461, 1468, 1469, 1472, 1473, 1478, 2204, 2205, 3023, 3024, 3025, 3035, 3104, 3105, 3106, 3111, 3112, 3115, 3118, 3123
Zero-point energy: 103.6 kcal/mol
Entropy at 298.15 K (vibrations below 60 cm^-1 counted as 60): 436.7 J/(mol K)
Rotational constants (GHz): 2.705, 1.349, 1.282

**Cc1nccc2ccccc12, C10H9N**

Harmonic vibrations (cm^-1): 124, 162, 174, 253, 279, 416, 441, 472, 502, 508, 548, 582, 654, 719, 757, 796, 809, 838, 882, 891, 976, 981, 983, 1003, 1038, 1059, 1085, 1100, 1161, 1179, 1218, 1268, 1294, 1355, 1395, 1404, 1427, 1454, 1483, 1496, 1502, 1543, 1615, 1631, 1671, 3040, 3103, 3159, 3179, 3180, 3190, 3198, 3202, 3211
Zero-point energy: 102.3 kcal/mol
Entropy at 298.15 K (vibrations below 60 cm^-1 counted as 60): 373.6 J/(mol K)
Rotational constants (GHz): 1.983, 1.131, 0.723

**O=C(O)[C@@H](Br)c1ccccc1, C8H7BrO2**

Harmonic vibrations (cm^-1): 34, 39, 85, 138, 162, 246, 307, 338, 409, 497, 552, 603, 624, 658, 691, 706, 762, 800, 854, 856, 926, 951, 989, 1009, 1019, 1052, 1105, 1144, 1175, 1194, 1204, 1228, 1302, 1337, 1364, 1419, 1492, 1534, 1634, 1652, 1825, 3146, 3175, 3187, 3198, 3209, 3220, 3767
Zero-point energy: 84.1 kcal/mol
Entropy at 298.15 K (vibrations below 60 cm^-1 counted as 60): 424.5 J/(mol K)
Rotational constants (GHz): 1.237, 0.543, 0.464

**CC(=O)N[C@@H]1CCSC[C@@H]2CCSC[C@@H]21, C11H19NOS2**

Harmonic vibrations (cm^-1): 42, 59, 68, 77, 96, 136, 165, 184, 206, 239, 245, 266, 293, 333, 348, 374, 383, 403, 415, 489, 523, 567, 593, 642, 663, 688, 711, 766, 772, 786, 806, 877, 888, 894, 942, 952, 959, 1000, 1006, 1028, 1048, 1060, 1079, 1088, 1117, 1133, 1146, 1164, 1178, 1197, 1240, 1249, 1252, 1267, 1274, 1282, 1315, 1322, 1330, 1344, 1360, 1368, 1389, 1399, 1406, 1418, 1430, 1459, 1468, 1478, 1480, 1482, 1486, 1493, 1496, 1540, 1739, 3008, 3022, 3032, 3039, 3044, 3050, 3052, 3055, 3056, 3066, 3079, 3080, 3090, 3096, 3107, 3110, 3140, 3149, 3650
Zero-point energy: 184.1 kcal/mol
Entropy at 298.15 K (vibrations below 60 cm^-1 counted as 60): 524.5 J/(mol K)
Rotational constants (GHz): 0.535, 0.408, 0.293

**CC(=O)N[C@@H]1CCSC[C@@H]2CCSC[C@H]21, C11H19NOS2**

Harmonic vibrations (cm^-1): 48, 50, 68, 79, 93, 101, 175, 189, 230, 248, 265, 277, 308, 322, 356, 371, 412, 426, 433, 483, 512, 558, 611, 635, 660, 682, 700, 721, 787, 804, 820, 842, 893, 896, 940, 953, 1002, 1013, 1036, 1042, 1056, 1060, 1068, 1085, 1099, 1127, 1141, 1149, 1176, 1206, 1232, 1255, 1256, 1268, 1274, 1286, 1300, 1323, 1331, 1340, 1345, 1368, 1384, 1392, 1394, 1404, 1419, 1464, 1472, 1475, 1479, 1481, 1486, 1490, 1495, 1545, 1737, 2992, 3014, 3016, 3033, 3037, 3037, 3048, 3053, 3055, 3061, 3067, 3074, 3099, 3103, 3106, 3114, 3140, 3146, 3644
Zero-point energy: 184.0 kcal/mol
Entropy at 298.15 K (vibrations below 60 cm^-1 counted as 60): 523.4 J/(mol K)
Rotational constants (GHz): 0.523, 0.432, 0.276

**C=C(CO/C=C/COC)S(C)(=O)=O, C8H14O4S**

Harmonic vibrations (cm^-1): 26, 28, 58, 88, 93, 105, 142, 171, 196, 215, 233, 263, 298, 331, 338, 345, 393, 450, 467, 490, 520, 597, 631, 698, 730, 804, 821, 943, 962, 970, 977, 982, 986, 997, 1020, 1036, 1116, 1164, 1167, 1185, 1207, 1236, 1243, 1292, 1301, 1326, 1352, 1369, 1372, 1401, 1405, 1448, 1455, 1467, 1477, 1496, 1500, 1507, 1519, 1691, 1704, 2988, 2997, 3028, 3064, 3064, 3083, 3095, 3144, 3152, 3169, 3190, 3191, 3196, 3254
Zero-point energy: 137.8 kcal/mol
Entropy at 298.15 K (vibrations below 60 cm^-1 counted as 60): 516.2 J/(mol K)
Rotational constants (GHz): 1.519, 0.284, 0.265